# Vibrations, calculated (gas phase, harmonic)

## CC(=O)OC/N=C\B(O)O, C4H8BNO4

Harmonic vibrations (cm^-1): 52, 66, 96, 107, 140, 177, 219, 304, 369, 401, 417, 498, 575, 609, 614, 653, 710, 817, 838, 869, 930, 1008, 1023, 1032, 1076, 1084, 1142, 1148, 1284, 1314, 1342, 1403, 1410, 1435, 1458, 1480, 1487, 1520, 1680, 1776, 3058, 3069, 3072, 3140, 3146, 3186, 3632, 3848
Zero-point energy: 363.2 kJ/mol
Entropy at 298.15 K (vibrations below 60 cm^-1 counted as 60): 425.7 J/(mol K)
Rotational constants (GHz): 2.865, 0.759, 0.653

## CCCC(=O)N1C[C@]1(N)Cl, C6H11ClN2O

Harmonic vibrations (cm^-1): 50, 66, 112, 119, 150, 199, 237, 288, 318, 349, 379, 386, 433, 487, 555, 604, 630, 735, 818, 834, 859, 888, 918, 972, 1011, 1071, 1101, 1122, 1130, 1140, 1148, 1239, 1259, 1286, 1308, 1380, 1403, 1419, 1425, 1460, 1491, 1505, 1507, 1515, 1660, 1777, 3038, 3039, 3052, 3080, 3096, 3116, 3127, 3137, 3243, 3517, 3608
Zero-point energy: 453.4 kJ/mol
Entropy at 298.15 K (vibrations below 60 cm^-1 counted as 60): 434.5 J/(mol K)
Rotational constants (GHz): 1.756, 0.820, 0.703

## C[Si](C)(C)c1ccc(C(=O)O)[nH]1, C8H13NO2Si

Harmonic vibrations (cm^-1): 9, 61, 76, 109, 151, 153, 160, 167, 173, 191, 202, 203, 298, 299, 365, 472, 529, 553, 590, 636, 642, 669, 678, 702, 706, 708, 774, 774, 782, 814, 864, 865, 868, 893, 963, 993, 1061, 1139, 1169, 1250, 1282, 1291, 1291, 1298, 1382, 1394, 1457, 1458, 1460, 1469, 1469, 1476, 1477, 1491, 1591, 1777, 3027, 3027, 3031, 3105, 3108, 3114, 3116, 3117, 3118, 3243, 3268, 3644, 3781
Zero-point energy: 523.2 kJ/mol
Entropy at 298.15 K (vibrations below 60 cm^-1 counted as 60): 498.6 J/(mol K)
Rotational constants (GHz): 1.717, 0.411, 0.370

## c1ccc(CCCc2c[nH]cn2)nc1, C11H13N3

Harmonic vibrations (cm^-1): 30, 42, 54, 92, 112, 188, 224, 332, 362, 372, 411, 441, 511, 515, 588, 631, 642, 664, 716, 758, 765, 780, 798, 834, 844, 882, 921, 947, 966, 981, 1004, 1011, 1016, 1021, 1071, 1091, 1094, 1119, 1135, 1163, 1168, 1184, 1251, 1255, 1274, 1285, 1304, 1337, 1360, 1372, 1384, 1389, 1469, 1474, 1485, 1488, 1492, 1514, 1528, 1606, 1617, 1640, 3033, 3045, 3060, 3082, 3093, 3115, 3166, 3184, 3198, 3209, 3261, 3277, 3682
Zero-point energy: 594.6 kJ/mol
Entropy at 298.15 K (vibrations below 60 cm^-1 counted as 60): 456.5 J/(mol K)
Rotational constants (GHz): 1.732, 0.367, 0.327